Conformers (calculated, isolated molecules, atoms numbered as in the SMILES, hydrogens last, ±0.1 kcal/mol)

C=CO[C@@H](/C=C/CC(C)=O)c1cccs1:

conformer,shape,ΔE (kcal/mol)
1,C1-C2-O3-C4 -7°; C2-O3-C4-C5 80°; O3-C4-C5-C6 8°; C5-C6-C7-C8 107°; C6-C7-C8-C9 47°,0.00
2,C1-C2-O3-C4 -6°; C2-O3-C4-C5 80°; O3-C4-C5-C6 12°; C5-C6-C7-C8 119°; C6-C7-C8-C9 -53°,0.06
3,C1-C2-O3-C4 4°; C2-O3-C4-C5 163°; O3-C4-C5-C6 -123°; C5-C6-C7-C8 127°; C6-C7-C8-C9 -167°,0.13
4,C1-C2-O3-C4 1°; C2-O3-C4-C5 77°; O3-C4-C5-C6 -129°; C5-C6-C7-C8 130°; C6-C7-C8-C9 -167°,0.49
5,C1-C2-O3-C4 -11°; C2-O3-C4-C5 83°; O3-C4-C5-C6 1°; C5-C6-C7-C8 117°; C6-C7-C8-C9 173°,0.72

C=CO[C@@H](/C=C\CC(C)=O)c1cccs1:

conformer,shape,ΔE (kcal/mol)
1,C1-C2-O3-C4 -1°; C2-O3-C4-C5 74°; O3-C4-C5-C6 -169°; C5-C6-C7-C8 80°; C6-C7-C8-C9 167°,0.00
2,C1-C2-O3-C4 2°; C2-O3-C4-C5 76°; O3-C4-C5-C6 -154°; C5-C6-C7-C8 97°; C6-C7-C8-C9 82°,0.03
3,C1-C2-O3-C4 -4°; C2-O3-C4-C5 75°; O3-C4-C5-C6 47°; C5-C6-C7-C8 -94°; C6-C7-C8-C9 156°,0.43
4,C1-C2-O3-C4 5°; C2-O3-C4-C5 164°; O3-C4-C5-C6 -144°; C5-C6-C7-C8 151°; C6-C7-C8-C9 -168°,0.47
5,C1-C2-O3-C4 6°; C2-O3-C4-C5 162°; O3-C4-C5-C6 -143°; C5-C6-C7-C8 147°; C6-C7-C8-C9 179°,0.65

CN(C)C[C@@](O)(C#N)CN:

conformer,shape,ΔE (kcal/mol)
1,C1-N2-C4-C5 149°; N2-C4-C5-O6 -40°; C4-C5-O6-H19 29°; C4-C5-C9-N10 179°; C5-C9-N10-H22 -53°; hydrogen bond O6-H···N2 2.03 Å,0.00
2,C1-N2-C4-C5 -88°; N2-C4-C5-O6 -40°; C4-C5-O6-H19 28°; C4-C5-C9-N10 -61°; C5-C9-N10-H22 168°; hydrogen bond O6-H···N2 2.00 Å,0.86
3,C1-N2-C4-C5 -87°; N2-C4-C5-O6 69°; C4-C5-O6-H19 -160°; C4-C5-C9-N10 173°; C5-C9-N10-H22 82°; hydrogen bond O6-H···N10 2.10 Å,0.96
4,C1-N2-C4-C5 -86°; N2-C4-C5-O6 71°; C4-C5-O6-H19 -104°; C4-C5-C9-N10 85°; C5-C9-N10-H22 161°; hydrogen bond O6-H···N10 1.95 Å,1.79
5,C1-N2-C4-C5 -92°; N2-C4-C5-O6 -42°; C4-C5-O6-H19 33°; C4-C5-C9-N10 180°; C5-C9-N10-H22 176°; hydrogen bond O6-H···N2 2.04 Å,1.94

N#CC[C@@H]1CC[C@@H]1c1ccc([N+](=O)[O-])cc1:

conformer,shape,ΔE (kcal/mol)
1,C2-C3-C4-C5 176°; C6-C7-C8-C9 164°; C10-C11-N12-O13 178°,0.00
2,C2-C3-C4-C5 -70°; C6-C7-C8-C9 -168°; C10-C11-N12-O13 -180°,0.43
3,C2-C3-C4-C5 44°; C6-C7-C8-C9 2°; C10-C11-N12-O13 -178°,0.54
4,C2-C3-C4-C5 -67°; C6-C7-C8-C9 -18°; C10-C11-N12-O13 179°,0.91
5,C2-C3-C4-C5 42°; C6-C7-C8-C9 172°; C10-C11-N12-O13 3°,1.63